## Computed bond dissociation enthalpies (isolated molecules, 298.15 K, ±2 kJ/mol)

### CC(Br)CCC1CC1

bond	radicals formed	bond dissociation enthalpy (kJ/mol)
C-C	methyl radical, [CH3] + Br[CH]CCC1CC1	374.3
C-Br	C[CH]CCC1CC1 + bromine atom, [Br]	299.8
C-C	C[CH]Br + [CH2]CC1CC1	373.5
C-C	[CH2]C(C)Br + [CH2]C1CC1	354.5
C-C	[CH2]CC(C)Br + [CH]1CC1	412.6
C-H	[CH2]C(Br)CCC1CC1 + hydrogen atom, [H]	415.2
C-H	C[C](Br)CCC1CC1 + hydrogen atom, [H]	406.7
C-H	CC(Br)[CH]CC1CC1 + hydrogen atom, [H]	400.1
C-H	CC(Br)C[CH]C1CC1 + hydrogen atom, [H]	404.3
C-H	CC(Br)CC[C]1CC1 + hydrogen atom, [H]	441.8
C-H	CC(Br)CCC1[CH]C1 + hydrogen atom, [H]	455.7

### CNC1(CO)CCCN1

bond	radicals formed	bond dissociation enthalpy (kJ/mol)
C-N	methyl radical, [CH3] + [NH]C1(CO)CCCN1	341.4
C-N	C[NH] + OC[C]1CCCN1	333.6
C-C	CN[C]1CCCN1 + [CH2]O	342.1
C-O	[CH2]C1(NC)CCCN1 + hydroxyl radical, [OH]	410.6
C-H	[CH2]NC1(CO)CCCN1 + hydrogen atom, [H]	391.9
N-H	C[N]C1(CO)CCCN1 + hydrogen atom, [H]	399.6
C-H	CNC1([CH]O)CCCN1 + hydrogen atom, [H]	392.2
O-H	CNC1(C[O])CCCN1 + hydrogen atom, [H]	446.0
C-H	CNC1(CO)[CH]CCN1 + hydrogen atom, [H]	409.3
C-H	CNC1(CO)C[CH]CN1 + hydrogen atom, [H]	407.7
C-H	CNC1(CO)CC[CH]N1 + hydrogen atom, [H]	383.0
N-H	CNC1(CO)CCC[N]1 + hydrogen atom, [H]	393.2

### CCc1nc(C#N)co1

bond	radicals formed	bond dissociation enthalpy (kJ/mol)
C-C	methyl radical, [CH3] + [CH2]c1nc(C#N)co1	332.1
C-C	ethyl radical, [CH2]C + N#Cc1co[c]n1	479.1
C-C	CCc1n[c]co1 + [C]#N	575.3
C-H	[CH2]Cc1nc(C#N)co1 + hydrogen atom, [H]	430.3
C-H	C[CH]c1nc(C#N)co1 + hydrogen atom, [H]	366.3
C-H	CCc1nc(C#N)[c]o1 + hydrogen atom, [H]	511.8